## Bond lengths and angles, computed (gas phase, atoms numbered as in the SMILES, hydrogens last)

### CSC[C@](N)(O)CCO

bond: length (Å)
- C1-S2: 1.799
- S2-C3: 1.814
- C3-C4: 1.528
- C4-N5: 1.457
- C4-O6: 1.421
- C4-C7: 1.527
- C7-C8: 1.522
- C8-O9: 1.412
- C1-H10: 1.087
- C1-H11: 1.087
- C1-H12: 1.087
- C3-H13: 1.090
- C3-H14: 1.088
- N5-H15: 1.013
- N5-H16: 1.013
- O6-H17: 0.964
- C7-H18: 1.092
- C7-H19: 1.091
- C8-H20: 1.096
- C8-H21: 1.090
- O9-H22: 0.968

angle: value (degrees)
- C1-S2-C3: 98.7
- S2-C3-C4: 110.4
- C3-C4-N5: 108.6
- C3-C4-O6: 110.1
- C3-C4-C7: 111.6
- N5-C4-O6: 112.9
- N5-C4-C7: 108.8
- O6-C4-C7: 104.8
- C4-C7-C8: 115.5
- C7-C8-O9: 113.7

### CSC[C@](N)(O)P(C)C

bond: length (Å)
- C1-S2: 1.803
- S2-C3: 1.806
- C3-C4: 1.532
- C4-N5: 1.447
- C4-O6: 1.419
- C4-P7: 1.889
- P7-C8: 1.835
- P7-C9: 1.834
- C1-H10: 1.088
- C1-H11: 1.088
- C1-H12: 1.084
- C3-H13: 1.090
- C3-H14: 1.091
- N5-H15: 1.017
- N5-H16: 1.013
- O6-H17: 0.962
- C8-H18: 1.088
- C8-H19: 1.090
- C8-H20: 1.090
- C9-H21: 1.089
- C9-H22: 1.089
- C9-H23: 1.091

angle: value (degrees)
- C1-S2-C3: 101.1
- S2-C3-C4: 115.0
- C3-C4-N5: 114.8
- C3-C4-O6: 106.1
- C3-C4-P7: 108.5
- N5-C4-O6: 107.6
- N5-C4-P7: 106.4
- O6-C4-P7: 113.5
- C4-P7-C8: 99.4
- C4-P7-C9: 98.9
- C8-P7-C9: 98.9